Electron affinities of radicals (computed, gas phase, 298.15 K, ±2 kJ/mol)

| radical | anion | electron affinity (kJ/mol) |
| --- | --- | --- |
| COC(=O)c1cccc([N]C(=O)CN(C)C)c1 | COC(=O)c1cccc([N-]C(=O)CN(C)C)c1 | 293.3 |
| COC(=O)c1cccc(NC(=O)[CH]N(C)C)c1 | COC(=O)c1cccc(NC(=O)[CH-]N(C)C)c1 | 169.1 |
| O=C(CCCl)[N]O | O=C(CCCl)[N-]O | 264.3 |
| [O]NC(=O)CCCl | O=C(CCCl)N[O-] | 189.7 |
| CCc1nc([O])co1 | CCc1nc([O-])co1 | 183.5 |
| C=CC1[CH]C(=O)N(C2CC2)CC1 | C=CC1[CH-]C(=O)N(C2CC2)CC1 | 154.8 |